Tautomers, computed (isolated molecules, 298.15 K, ±0.4 kcal/mol)

tautomer A	tautomer B	ΔH (A to B) (kcal/mol)	ΔG (A to B) (kcal/mol)	B at equilibrium (%)
COC1CCC=C1O	COC1CCCC1=O	-8.3	-8.5	>99
COC1CCC=C1O	COC1=C(O)CCC1	0.6	0.1	46